One bond to hydrogen stretched or pressed: calculated positions (Å) and forces (kcal/mol/Å, ±0.2); atoms in the order of the SMILES, hydrogens last

| molecule | bond | relaxed length (Å) | length (Å) | force on H, away from its neighbour (kcal/mol/Å) | energy above the relaxed shape (kcal/mol) |
| --- | --- | --- | --- | --- | --- |
| N#CCCC(=O)OC(=O)CC1CC1 | C11–H20 | 1.079 | 1.404 | -107.9 | 23.7 |
| N#Cc1ccc(-c2cc(=O)[nH]c(=O)[nH]2)cc1 | C16–H23 | 1.080 | 1.404 | -111.7 | 24.4 |
| C#C/C(=C/C=C)C(C)=O | C6–H14 | 1.081 | 1.299 | -95.8 | 12.7 |

N#CCCC(=O)OC(=O)CC1CC1

| atom | x (Å) | y (Å) | z (Å) | Fx (kcal/mol/Å) | Fy (kcal/mol/Å) | Fz (kcal/mol/Å) |
| --- | --- | --- | --- | --- | --- | --- |
| N1 | 3.086 | 0.697 | 2.321 | 0.2 | 0.3 | 0.0 |
| C2 | 2.427 | -0.175 | 2.695 | -0.5 | -0.6 | 0.2 |
| C3 | 1.545 | -1.245 | 3.165 | 0.4 | 0.3 | 0.4 |
| C4 | 0.081 | -0.899 | 2.917 | -0.1 | 0.8 | -0.2 |
| C5 | -0.221 | -0.844 | 1.442 | -0.1 | -0.3 | 0.8 |
| O6 | 0.432 | -1.378 | 0.586 | 0.5 | -0.2 | -0.6 |
| O7 | -1.343 | -0.140 | 1.196 | -0.1 | 0.9 | -0.2 |
| C8 | -1.690 | -0.013 | -0.184 | -1.6 | -1.2 | 0.0 |
| O9 | -2.624 | -0.615 | -0.595 | 0.8 | 0.1 | 0.7 |
| C10 | -0.849 | 1.001 | -0.898 | -7.7 | 2.2 | -1.4 |
| C11 | -1.037 | 0.960 | -2.386 | -84.9 | 17.6 | -32.1 |
| C12 | 0.094 | 1.414 | -3.261 | -3.9 | 2.3 | -1.4 |
| C13 | -0.251 | -0.047 | -3.171 | -5.0 | 0.1 | -1.2 |
| H14 | 1.719 | -1.395 | 4.229 | 0.0 | 0.0 | -0.2 |
| H15 | 1.807 | -2.163 | 2.642 | 0.1 | 0.0 | -0.2 |
| H16 | -0.559 | -1.666 | 3.352 | -0.3 | -0.2 | 0.1 |
| H17 | -0.192 | 0.050 | 3.375 | 0.2 | -0.4 | -0.1 |
| H18 | 0.194 | 0.828 | -0.633 | 1.0 | -0.4 | -1.4 |
| H19 | -1.120 | 1.976 | -0.479 | 0.3 | -0.4 | -0.2 |
| H20 | -2.340 | 1.228 | -2.834 | 99.8 | -20.4 | 35.7 |
| H21 | 0.999 | 1.747 | -2.774 | 0.0 | 0.7 | 0.7 |
| H22 | -0.152 | 1.939 | -4.171 | 0.6 | -0.4 | 0.0 |
| H23 | 0.419 | -0.689 | -2.617 | -0.3 | -0.6 | 0.9 |
| H24 | -0.729 | -0.509 | -4.020 | 0.6 | -0.1 | -0.3 |

N#Cc1ccc(-c2cc(=O)[nH]c(=O)[nH]2)cc1

| atom | x (Å) | y (Å) | z (Å) | Fx (kcal/mol/Å) | Fy (kcal/mol/Å) | Fz (kcal/mol/Å) |
| --- | --- | --- | --- | --- | --- | --- |
| N1 | -3.776 | 0.788 | 4.370 | 1.0 | -0.2 | -1.0 |
| C2 | -3.026 | 0.618 | 3.504 | -1.1 | 0.4 | 1.3 |
| C3 | -2.099 | 0.408 | 2.430 | -6.4 | -3.4 | 3.1 |
| C4 | -1.034 | 1.291 | 2.251 | 1.0 | -1.2 | -2.2 |
| C5 | -0.143 | 1.089 | 1.207 | 0.9 | 0.9 | 0.1 |
| C6 | -0.302 | 0.006 | 0.340 | -0.2 | 1.7 | 1.5 |
| C7 | 0.651 | -0.217 | -0.764 | -0.5 | 0.1 | 0.3 |
| C8 | 1.060 | -1.441 | -1.157 | 0.1 | -1.0 | -0.2 |
| C9 | 2.016 | -1.585 | -2.243 | -0.1 | -0.2 | 0.5 |
| O10 | 2.442 | -2.636 | -2.672 | 0.0 | 0.0 | -0.1 |
| N11 | 2.445 | -0.371 | -2.786 | 0.5 | 0.8 | -0.8 |
| C12 | 2.044 | 0.895 | -2.428 | 0.3 | 0.1 | -0.4 |
| O13 | 2.431 | 1.904 | -2.971 | -0.2 | -0.5 | 0.2 |
| N14 | 1.144 | 0.912 | -1.380 | 0.3 | -0.4 | 0.0 |
| C15 | -1.370 | -0.873 | 0.529 | -5.6 | -6.6 | -0.9 |
| C16 | -2.265 | -0.677 | 1.568 | -74.7 | -61.6 | 11.7 |
| H17 | -0.906 | 2.122 | 2.929 | -0.3 | -0.1 | 0.2 |
| H18 | 0.696 | 1.761 | 1.091 | -0.4 | -0.3 | 0.1 |
| H19 | 0.727 | -2.338 | -0.661 | 0.0 | 0.2 | -0.1 |
| H20 | 3.105 | -0.424 | -3.548 | -0.4 | 0.0 | 0.5 |
| H21 | 0.766 | 1.818 | -1.163 | -0.2 | 0.5 | 0.1 |
| H22 | -1.510 | -1.699 | -0.154 | 0.4 | 0.7 | 0.3 |
| H23 | -3.347 | -1.553 | 1.753 | 85.8 | 70.0 | -14.3 |

C#C/C(=C/C=C)C(C)=O

| atom | x (Å) | y (Å) | z (Å) | Fx (kcal/mol/Å) | Fy (kcal/mol/Å) | Fz (kcal/mol/Å) |
| --- | --- | --- | --- | --- | --- | --- |
| C1 | 2.838 | 1.085 | -0.073 | 2.0 | 0.6 | -0.2 |
| C2 | 1.712 | 0.651 | -0.052 | -2.4 | -0.9 | 0.3 |
| C3 | 0.380 | 0.129 | -0.037 | 0.7 | 0.0 | -0.6 |
| C4 | -0.437 | 0.475 | 0.992 | 0.7 | -0.2 | -1.0 |
| C5 | -1.809 | 0.079 | 1.225 | 4.5 | 5.3 | 5.3 |
| C6 | -2.471 | 0.540 | 2.299 | 38.1 | 52.5 | 54.4 |
| C7 | -0.020 | -0.770 | -1.171 | 0.4 | 0.2 | 0.3 |
| C8 | 1.027 | -1.060 | -2.212 | 0.6 | -0.3 | 0.2 |
| O9 | -1.136 | -1.244 | -1.251 | -0.7 | -0.2 | 0.2 |
| H10 | 3.829 | 1.468 | -0.087 | -0.3 | 0.0 | 0.0 |
| H11 | -0.010 | 1.136 | 1.739 | -0.7 | -0.1 | 0.2 |
| H12 | -2.280 | -0.586 | 0.522 | -1.4 | -0.4 | 0.0 |
| H13 | -3.495 | 0.257 | 2.489 | 0.6 | 2.7 | 3.6 |
| H14 | -1.903 | 1.346 | 3.145 | -41.7 | -59.5 | -62.5 |
| H15 | 0.608 | -1.733 | -2.953 | 0.0 | 0.0 | -0.1 |
| H16 | 1.354 | -0.134 | -2.682 | 0.0 | 0.2 | -0.1 |
| H17 | 1.908 | -1.504 | -1.749 | -0.5 | 0.1 | -0.1 |